**Bonds broken and formed, calculated (gas phase, 298.15 K, bond dissociation enthalpies in kJ/mol, ±2 kJ/mol)**

c1csc(C2CO2)c1 + BrBr -> BrC1CO1 + Brc1cccs1
Broken: C-C in c1csc(C2CO2)c1 474.2, Br-Br in BrBr 192.5
Formed: C-Br in BrC1CO1 310.6, C-Br in Brc1cccs1 350.0
ΔH = 666.7 - 660.6 = 6.1 kJ/mol